**Proton affinities, computed (gas phase, 298.15 K, machine-learned potential, ±0.6 kcal/mol)**

**FC(F)(F)CNc1cccc(C2CC2)c1**

ion formed,atom,proton affinity (kcal/mol)
FC(F)(F)C[NH2+]c1cccc(C2CC2)c1,N,212.0

**CP(C)c1oc(C#N)nc1NO**

ion formed,atom,proton affinity (kcal/mol)
C[PH+](C)c1oc(C#N)nc1NO,P,218.7
CP(C)c1oc(C#N)[nH+]c1NO,N,204.6
CP(C)c1oc(C#N)nc1[NH2+]O,N,199.0
CP(C)c1oc(C#[NH+])nc1NO,N,188.0

**CNc1cccc([N+](=O)[O-])c1**

ion formed,atom,proton affinity (kcal/mol)
C[NH2+]c1cccc([N+](=O)[O-])c1,N,207.4

**CNC(C(=O)O)c1ccc(N)cc1**

ion formed,atom,proton affinity (kcal/mol)
C[NH2+]C(C(=O)O)c1ccc(N)cc1,N,230.6
CNC(C(=O)O)c1ccc([NH3+])cc1,N,211.3